Computed reaction thermochemistry (isolated molecules, 298.15 K, ±3 kJ/mol)

reaction: ΔH (kJ/mol)
- CC(=O)Oc1ccnc(C(=O)O)n1 + ClCl (chlorine) -> CC(=O)Oc1nc(C(=O)O)ncc1Cl + Cl (hydrogen chloride): -107